Geometry (calculated, gas phase, Å, at the energy minimum)

19
C5H11NO2
H 2.739 -2.953 1.599
H 3.462 -2.118 0.384
O 0.564 0.472 -0.049
H -2.097 0.517 -1.781
H -1.015 -0.847 0.014
C -0.693 0.085 0.490
C -1.691 1.190 0.220
C 1.589 -0.419 0.117
C -1.899 1.463 -1.262
H -2.642 0.889 0.665
H -2.768 2.102 -1.402
H 0.599 -2.019 1.087
H -1.369 2.108 0.713
H 2.510 -0.033 -0.296
H -0.013 1.689 -1.571
C 1.519 -1.630 0.677
N 2.598 -2.542 0.689
O -0.811 2.143 -1.857
H -0.585 -0.097 1.563

Structure: N/C=C/OCCCO

25
C8H14O3
C -1.685 1.965 -2.410
H -2.703 1.141 -0.157
H -0.893 -1.640 0.368
H -1.296 2.667 -3.167
H 2.686 -1.644 0.734
H 1.859 -0.713 3.398
H 2.683 0.350 2.244
C 0.528 0.291 1.860
C 1.761 -1.352 1.227
H 0.413 1.371 1.885
H 0.009 1.692 -1.204
H -2.035 -0.559 -1.468
C -1.322 0.018 -0.870
C -0.677 1.056 -1.772
O 0.168 -1.708 -1.416
H 1.220 -2.248 1.540
H -0.087 0.579 -2.557
O -2.863 1.974 -2.130
C 0.811 -0.372 0.494
H -0.344 -0.163 2.330
H 1.398 0.292 -0.143
H 0.834 -2.320 -1.095
O -1.983 0.629 0.224
C 1.842 -0.328 2.381
C -0.325 -0.977 -0.296

Structure: O=CC[C@H](O)[C@@H](O)C1CCC1

19
C6H8N2O3
H -2.414 1.190 2.677
H -3.289 -1.209 1.255
C 2.328 -0.412 -3.136
N -0.915 -0.136 0.195
O 0.809 -0.212 -1.366
H -3.625 0.302 0.814
H 2.054 -1.453 -3.288
C 2.115 -0.041 -1.703
O 2.950 0.352 -0.936
C -1.019 0.201 1.439
H 1.685 0.195 -3.771
O 0.133 0.613 2.002
N -3.444 -0.279 1.621
C -2.248 0.183 2.293
C 1.073 0.527 1.000
H -2.054 -0.446 3.162
C 0.416 0.070 -0.090
H 3.368 -0.255 -3.394
H 2.078 0.809 1.227

Structure: CC(=O)Oc1coc(CN)n1

26
C7H15NO3
H -0.718 2.649 -1.634
O 0.326 0.479 -0.471
H -2.080 1.829 -2.403
O 0.913 -0.713 -2.292
H 3.053 0.525 -0.588
H -1.684 -1.032 0.987
N -0.658 0.370 2.261
H 0.812 -2.051 0.677
H -2.675 0.027 1.978
C -1.026 0.630 -0.978
H -2.930 0.968 -0.141
H 1.804 -2.147 2.146
H -1.667 1.967 0.573
C 1.830 -1.984 1.074
H 0.227 0.295 1.775
H 3.052 -1.196 -1.037
C 2.506 -0.413 -0.507
C -1.898 0.962 0.216
C 1.167 -0.248 -1.210
H -0.618 -0.244 3.063
C -1.059 1.700 -2.047
H 2.444 -2.755 0.601
H -0.430 1.426 -2.890
H -1.311 -0.334 -1.401
O 2.383 -0.700 0.861
C -1.762 -0.010 1.384

Structure: COCC(=O)O[C@H](C)CCN